Distorted molecules: calculated positions (Å), relaxed positions (Å), forces (eV/Å, ±0.009) and work on the way back, half of force times distance (eV); atoms in the order of the SMILES, hydrogens last

C[S@](=O)/C=N\CC=O

atom x y z x0 y0 z0 Fx Fy Fz work
C1 -0.27 -1.09 -2.04 -0.20 -1.04 -1.99 2.07 5.47 0.35 0.22
S2 0.70 -1.54 -0.55 0.67 -1.47 -0.48 2.41 2.91 -3.40 -0.05
O3 -0.27 -1.81 0.44 -0.34 -1.74 0.57 -2.89 -1.16 3.71 0.30
C4 1.45 0.38 -0.30 1.40 0.17 -0.24 -1.33 -9.79 -6.85 0.86
N5 1.25 1.00 0.61 1.24 1.01 0.69 -1.46 8.06 8.29 0.38
C6 0.27 0.93 1.56 0.20 0.85 1.68 -4.20 -2.91 2.74 0.43
C7 -1.23 1.08 1.22 -1.19 1.05 1.12 5.42 1.62 -11.35 0.65
O8 -1.45 1.24 -0.08 -1.45 1.20 -0.04 -0.17 -0.79 5.92 0.13
H9 -0.60 -2.02 -2.25 -0.69 -1.95 -2.33 -2.00 -2.92 -1.31 0.04
H10 -1.07 -0.17 -1.85 -0.92 -0.26 -1.77 2.08 -2.76 -0.39 0.26
H11 0.55 -0.79 -2.81 0.53 -0.71 -2.73 -1.58 -0.38 1.01 0.04
H12 2.13 0.40 -1.01 2.18 0.35 -0.98 3.36 0.84 -3.15 0.02
H13 0.06 -0.06 2.08 0.20 -0.13 2.15 1.15 0.25 -0.71 0.05
H14 0.43 1.52 2.39 0.35 1.60 2.46 0.71 1.75 1.60 0.10
H15 -1.96 1.06 1.87 -1.98 1.05 1.89 -3.57 -0.18 3.52 0.07

Sum of the work: 3.49 eV. Energy above the relaxed shape: 3.50 eV

C/N=C(/CS(C)(=O)=O)C1CC1

atom x y z x0 y0 z0 Fx Fy Fz work
C1 -0.53 0.33 -2.69 -0.57 0.24 -2.60 -2.87 -7.07 6.65 0.67
N2 -0.62 0.88 -1.30 -0.62 0.88 -1.30 0.34 0.71 -1.03 0.00
C3 -0.74 0.13 -0.27 -0.74 0.13 -0.27 0.03 -0.17 -0.53 0.00
C4 -0.78 0.83 1.06 -0.78 0.83 1.06 -0.03 0.04 -0.04 0.00
S5 0.84 1.13 1.74 0.84 1.13 1.74 -0.01 -0.01 -0.01 0.00
C6 1.51 2.39 0.70 1.51 2.39 0.70 -0.01 0.02 -0.01 0.00
O7 0.66 1.67 3.06 0.66 1.67 3.06 0.00 0.00 0.01 0.00
O8 1.63 -0.06 1.56 1.63 -0.06 1.56 0.00 0.00 0.00 0.00
C9 -0.88 -1.35 -0.34 -0.88 -1.35 -0.34 -0.01 -0.02 -0.04 0.00
C10 0.34 -2.26 -0.35 0.34 -2.26 -0.35 0.05 0.03 0.00 0.00
C11 -0.60 -2.27 0.82 -0.60 -2.27 0.82 -0.02 -0.04 -0.02 0.00
H12 0.12 -0.61 -2.62 0.12 -0.61 -2.62 -0.43 1.30 -0.56 0.00
H13 -1.56 -0.12 -2.89 -1.56 -0.12 -2.89 1.12 0.82 -0.28 0.00
H14 -0.26 0.97 -3.34 -0.26 0.97 -3.34 1.84 4.43 -4.17 0.00
H15 -1.28 0.24 1.83 -1.28 0.24 1.83 0.00 -0.01 0.01 0.00
H16 -1.26 1.80 0.97 -1.26 1.80 0.97 0.01 -0.01 0.00 0.00
H17 2.55 2.50 1.01 2.55 2.50 1.01 0.01 0.00 0.01 0.00
H18 1.44 2.06 -0.33 1.44 2.06 -0.33 0.00 -0.01 0.00 0.00
H19 0.95 3.31 0.86 0.95 3.31 0.86 0.00 -0.02 0.00 0.00
H20 -1.67 -1.67 -1.01 -1.67 -1.67 -1.01 0.01 0.00 0.01 0.00
H21 0.33 -3.09 -1.04 0.33 -3.09 -1.04 0.00 -0.03 -0.01 0.00
H22 1.30 -1.79 -0.19 1.30 -1.79 -0.19 -0.02 -0.01 0.00 0.00
H23 -0.22 -1.83 1.73 -0.22 -1.83 1.73 0.00 0.01 0.01 0.00
H24 -1.25 -3.12 0.95 -1.25 -3.12 0.95 0.00 0.01 0.01 0.00

Sum of the work: 0.67 eV. Energy above the relaxed shape: 0.61 eV

ClC/C=C/[C@H]1C[C@@H]1c1cccs1

atom x y z x0 y0 z0 Fx Fy Fz work
Cl1 -4.83 -1.85 2.33 -4.72 -1.92 2.20 1.65 -0.12 -1.57 0.20
C2 -3.62 -1.92 0.77 -3.70 -1.94 0.72 -8.14 -2.71 -2.88 0.42
C3 -2.40 -1.36 0.88 -2.35 -1.38 0.99 2.08 -4.46 5.21 0.38
C4 -1.97 -0.34 0.34 -1.89 -0.29 0.37 4.40 7.11 -1.93 0.32
C5 -0.45 0.24 0.64 -0.54 0.29 0.54 -11.16 2.44 2.61 0.43
C6 0.57 -0.52 1.24 0.56 -0.43 1.25 2.56 -0.24 3.77 0.00
C7 0.41 -0.16 -0.23 0.63 -0.29 -0.24 11.75 -6.16 -7.48 1.73
C8 1.75 0.58 -0.89 1.62 0.62 -0.86 -3.40 0.77 2.53 0.27
C9 2.90 1.30 -0.31 2.80 1.07 -0.35 -6.31 -6.66 1.53 1.05
C10 3.43 2.06 -1.20 3.48 1.96 -1.24 0.60 1.94 -4.47 0.01
C11 2.71 2.11 -2.42 2.80 2.16 -2.40 1.74 1.75 0.33 0.13
S12 1.26 1.22 -2.39 1.33 1.28 -2.42 1.80 0.35 0.05 0.07
H13 -4.21 -1.42 -0.01 -4.23 -1.36 -0.03 -0.18 0.32 0.63 0.01
H14 -3.73 -2.97 0.34 -3.66 -2.98 0.41 0.63 0.82 1.51 0.07
H15 -1.91 -1.94 1.65 -1.76 -1.89 1.74 1.40 0.27 0.16 0.12
H16 -2.62 0.28 -0.30 -2.53 0.21 -0.34 0.64 -0.34 0.15 0.04
H17 -0.48 1.27 0.67 -0.52 1.37 0.62 -0.35 2.24 1.00 0.09
H18 1.35 0.15 1.84 1.24 0.17 1.84 -1.81 -1.89 -1.27 0.08
H19 0.27 -1.52 1.69 0.37 -1.42 1.65 0.80 1.27 -0.90 0.12
H20 0.41 -1.17 -0.77 0.38 -1.18 -0.80 -0.99 1.67 0.40 0.00
H21 3.20 0.74 0.53 3.18 0.77 0.61 1.09 0.49 1.37 0.05
H22 4.40 2.34 -0.98 4.43 2.42 -1.02 1.82 1.50 -0.55 0.10
H23 3.12 2.71 -3.22 3.08 2.77 -3.24 -0.62 -0.34 -0.21 0.00

Sum of the work: 5.70 eV. Energy above the relaxed shape: 5.62 eV

Cl[C@H](CC[C@@H]1CO1)C1CC1

atom x y z x0 y0 z0 Fx Fy Fz work
Cl1 -1.78 1.46 2.35 -1.78 1.47 2.27 0.37 -0.10 -0.69 0.03
C2 -0.74 0.61 1.05 -0.73 0.65 1.04 1.12 1.32 0.57 0.03
C3 -1.32 -0.77 0.94 -1.25 -0.77 0.85 2.48 -0.17 -4.26 0.28
C4 -0.58 -1.52 -0.38 -0.59 -1.50 -0.32 -0.94 -0.11 3.11 0.10
C5 -0.97 -0.97 -1.66 -0.99 -0.94 -1.65 4.47 0.54 0.38 -0.03
C6 -0.14 -0.99 -2.84 -0.10 -1.00 -2.81 4.57 -1.50 2.77 0.14
O7 -0.21 0.20 -2.11 -0.29 0.23 -2.10 -1.14 0.55 0.07 0.05
C8 0.75 0.67 1.58 0.69 0.72 1.51 -3.33 2.88 -5.04 0.35
C9 1.80 0.90 0.51 1.79 0.85 0.48 -0.08 -1.86 -1.31 0.07
C10 1.45 1.98 1.39 1.44 2.01 1.37 -0.79 1.89 0.58 0.03
H11 -0.80 1.21 0.07 -0.85 1.24 0.13 -0.15 -0.80 1.59 0.04
H12 -2.35 -0.77 0.72 -2.33 -0.73 0.70 -1.51 0.16 -0.08 -0.01
H13 -1.09 -1.36 1.75 -1.08 -1.32 1.78 0.33 -1.11 1.93 0.01
H14 -0.86 -2.57 -0.33 -0.91 -2.55 -0.29 -0.16 -0.01 -0.01 0.00
H15 0.48 -1.49 -0.20 0.49 -1.48 -0.23 0.46 0.18 -0.19 0.01
H16 -1.92 -0.94 -1.86 -2.06 -0.90 -1.85 -5.29 0.62 -0.83 0.38
H17 -0.54 -1.02 -3.78 -0.51 -1.01 -3.81 -0.90 0.04 -2.38 0.02
H18 0.91 -1.46 -2.64 0.88 -1.44 -2.69 -2.06 0.50 -1.03 0.06
H19 0.94 0.12 2.37 0.90 0.13 2.39 0.99 -2.44 3.53 0.00
H20 1.44 0.94 -0.52 1.50 0.90 -0.55 0.20 -0.10 0.46 0.00
H21 2.67 0.30 0.67 2.72 0.32 0.68 0.72 0.10 -0.09 0.02
H22 0.91 2.83 0.93 0.91 2.84 0.92 0.19 -0.76 0.51 -0.01
H23 2.11 2.27 2.16 2.13 2.28 2.16 0.45 0.19 0.40 0.01

Sum of the work: 1.56 eV. Energy above the relaxed shape: 1.54 eV